Computed proton affinities (gas phase, 298.15 K, from a machine-learned potential, ±0.5 kcal/mol)

CC(=O)C=Cc1ccco1:

| ion formed | atom | proton affinity (kcal/mol) |
| --- | --- | --- |
| CC(=[OH+])C=Cc1ccco1 | O | 215.3 |

CC(=O)C=Cc1cccs1:

| ion formed | atom | proton affinity (kcal/mol) |
| --- | --- | --- |
| CC(=[OH+])C=Cc1cccs1 | O | 215.4 |

CC(=O)CC=CC(=O)O:

| ion formed | atom | proton affinity (kcal/mol) |
| --- | --- | --- |
| CC(=[OH+])CC=CC(=O)O | O | 211.4 |

CC(=O)CC=CC1CC1:

| ion formed | atom | proton affinity (kcal/mol) |
| --- | --- | --- |
| CC(=[OH+])CC=CC1CC1 | O | 207.0 |

CC(=O)CC=CC1CO1:

| ion formed | atom | proton affinity (kcal/mol) |
| --- | --- | --- |
| CC(=[OH+])CC=CC1CO1 | O | 206.6 |

CC(=O)CC=CCC(C)=O:

| ion formed | atom | proton affinity (kcal/mol) |
| --- | --- | --- |
| CC(=O)CC=CCC(C)=[OH+] | O | 218.1 |